**Bond strengths (computed, isolated molecules, 298.15 K, some bonds left out, machine-learned potential, ±2 kJ/mol)**

**O=Cc1nc(Br)cs1**

bond  radicals formed                         bond dissociation enthalpy (kJ/mol)
C-H   O=Cc1nc(Br)[c]s1 + hydrogen atom ([H])  501
C-C   formyl radical ([CH]=O) + Brc1cs[c]n1   410
C-H   O=[C]c1nc(Br)cs1 + hydrogen atom ([H])  389
C-Br  O=Cc1n[c]cs1 + bromine atom ([Br])      342

**O=Cc1nc(C(F)(F)F)cs1**

bond  radicals formed                               bond dissociation enthalpy (kJ/mol)
C-F   O=Cc1nc([C](F)F)cs1 + fluorine atom ([F])     505
C-H   O=Cc1nc(C(F)(F)F)[c]s1 + hydrogen atom ([H])  502
C-C   O=Cc1n[c]cs1 + F[C](F)F                       461
C-C   formyl radical ([CH]=O) + FC(F)(F)c1cs[c]n1   408
C-H   O=[C]c1nc(C(F)(F)F)cs1 + hydrogen atom ([H])  390

**O=Cc1nc(C2CC2)cs1**

bond  radicals formed                             bond dissociation enthalpy (kJ/mol)
C-H   O=Cc1nc(C2CC2)[c]s1 + hydrogen atom ([H])   495
C-C   O=Cc1n[c]cs1 + [CH]1CC1                     491
C-H   O=Cc1nc(C2[CH]C2)cs1 + hydrogen atom ([H])  461
C-H   O=Cc1nc([C]2CC2)cs1 + hydrogen atom ([H])   424
C-C   formyl radical ([CH]=O) + [c]1nc(C2CC2)cs1  408
C-H   O=[C]c1nc(C2CC2)cs1 + hydrogen atom ([H])   395

**O=Cc1nc(Cc2ccccc2)cs1**

bond  radicals formed                                  bond dissociation enthalpy (kJ/mol)
C-H   O=Cc1nc(Cc2ccccc2)[c]s1 + hydrogen atom ([H])    495
C-H   O=Cc1nc(Cc2cc[c]cc2)cs1 + hydrogen atom ([H])    473
C-H   O=Cc1nc(Cc2c[c]ccc2)cs1 + hydrogen atom ([H])    471
C-H   O=Cc1nc(Cc2[c]cccc2)cs1 + hydrogen atom ([H])    468
C-C   formyl radical ([CH]=O) + [c]1nc(Cc2ccccc2)cs1   404
C-C   O=Cc1n[c]cs1 + benzyl radical ([CH2]c1ccccc1)    395
C-C   [CH2]c1csc(C=O)n1 + phenyl radical ([c]1ccccc1)  385
C-H   O=[C]c1nc(Cc2ccccc2)cs1 + hydrogen atom ([H])    384
C-H   O=Cc1nc([CH]c2ccccc2)cs1 + hydrogen atom ([H])   342

**O=Cc1nc(Cl)cs1**

bond  radicals formed                         bond dissociation enthalpy (kJ/mol)
C-H   O=Cc1nc(Cl)[c]s1 + hydrogen atom ([H])  502
C-C   formyl radical ([CH]=O) + Clc1cs[c]n1   410
C-Cl  O=Cc1n[c]cs1 + chlorine atom ([Cl])     405
C-H   O=[C]c1nc(Cl)cs1 + hydrogen atom ([H])  389

**O=Cc1nc(F)cs1**

bond  radicals formed                        bond dissociation enthalpy (kJ/mol)
C-F   O=Cc1n[c]cs1 + fluorine atom ([F])     532
C-H   O=Cc1nc(F)[c]s1 + hydrogen atom ([H])  504
C-C   formyl radical ([CH]=O) + Fc1cs[c]n1   412
C-H   O=[C]c1nc(F)cs1 + hydrogen atom ([H])  389

**O=Cc1nc(S)cs1**

bond  radicals formed                         bond dissociation enthalpy (kJ/mol)
C-H   O=Cc1nc(S)[c]s1 + hydrogen atom ([H])   498
C-H   O=[C]c1nc(S)cs1 + hydrogen atom ([H])   388
C-S   O=Cc1n[c]cs1 + sulfanyl radical ([SH])  374
S-H   O=Cc1nc([S])cs1 + hydrogen atom ([H])   340

**O=[N+]([O-])c1csc(-c2ccccc2)n1**

bond  radicals formed                                         bond dissociation enthalpy (kJ/mol)
C-C   O=[N+]([O-])c1cs[c]n1 + phenyl radical ([c]1ccccc1)     509
C-H   O=[N+]([O-])c1[c]sc(-c2ccccc2)n1 + hydrogen atom ([H])  505
C-H   O=[N+]([O-])c1csc(-c2cc[c]cc2)n1 + hydrogen atom ([H])  474
C-H   O=[N+]([O-])c1csc(-c2c[c]ccc2)n1 + hydrogen atom ([H])  473
C-H   O=[N+]([O-])c1csc(-c2[c]cccc2)n1 + hydrogen atom ([H])  471
C-N   O=[N+][O-] + [c]1csc(-c2ccccc2)n1                       299